## Conformers of CC(=O)Nc1ccc2nc(C(C)=O)[nH]c2c1, computed (gas phase, atoms numbered as in the SMILES, hydrogens last, ±0.4 kJ/mol)

conformer: shape | ΔE (kJ/mol)
- 1: C1-C2-N4-C5 178°; C2-N4-C5-C6 -178°; N9-C10-C11-C12 0° | 0.00
- 2: C1-C2-N4-C5 -178°; C2-N4-C5-C6 -2°; N9-C10-C11-C12 0° | 7.64
- 3: C1-C2-N4-C5 -1°; C2-N4-C5-C6 -134°; N9-C10-C11-C12 -1° | 14.61
- 4: C1-C2-N4-C5 3°; C2-N4-C5-C6 -55°; N9-C10-C11-C12 1° | 15.14
- 5: C1-C2-N4-C5 0°; C2-N4-C5-C6 -179°; N9-C10-C11-C12 0° | 19.54